Isomers (calculated, gas phase, 298.15 K)

C9H11NS2 (±0.2 kcal/mol)

isomer	ΔH relative to the lowest isomer listed (kcal/mol)
C=C[C@H](S)N/C=C\c1cccs1	0.0
C=C[C@H](S)N/C=C/c1cccs1	0.6

C8H14O3 (±0.5 kcal/mol)

isomer	ΔH relative to the lowest isomer listed (kcal/mol)
C=C[C@H](O)[C@H](O)CCC(C)=O	0.0
O=C[C@H](O)[C@@H](O)CC1CCC1	12.3
O[C@H]([C@@H](O)CC1CC1)[C@H]1CO1	36.2

C7H12O3S (±0.2 kcal/mol)

isomer	ΔH relative to the lowest isomer listed (kcal/mol)
C=C[C@H](OC)O/C=C/[S@@](C)=O	0.0
C=C[C@H](OC)O/C=C/[S@](C)=O	0.0
C=C[C@H](OC)O/C=C\[S@](C)=O	1.6
C=C[C@H](OC)O/C=C\[S@@](C)=O	2.4

C15H20N6O2S (±0.3 kcal/mol)

isomer	ΔH relative to the lowest isomer listed (kcal/mol)
C[C@]1(NN)Cc2nncc(NS(=O)(=O)[C@H]3CCc4[nH]ccc43)c2C1	0.0
C[C@]1(NN)Cc2nncc(NS(=O)(=O)[C@@H]3CCc4[nH]ccc43)c2C1	3.0

C9H10F2N2 (±0.6 kcal/mol)

isomer	ΔH relative to the lowest isomer listed (kcal/mol)
FC(F)c1ncc2c(n1)CCCC2	0.0
C/N=C(\CC(F)F)c1ccncc1	20.3

C11H6F3N3OS (±0.8 kcal/mol)

isomer	ΔH relative to the lowest isomer listed (kcal/mol)
OCc1c(C(F)(F)F)ccc2c1cnc1nnsc12	0.0
C=Cc1ccc(C(=O)c2nnsn2)c(C(F)(F)F)c1	22.7

C10H9NO2S (±0.2 kcal/mol)

isomer	ΔH relative to the lowest isomer listed (kcal/mol)
CS(=O)(=O)c1cccc(/C=C\C#N)c1	0.0
CS(=O)(=O)c1cccc(/C=C/C#N)c1	0.1

C21H28N2 (±1 kcal/mol)

isomer	ΔH relative to the lowest isomer listed (kcal/mol)
Cc1ccc2ncccc2c1CCC[C@]12CCCC[C@H]1CCN2	0.0
CN(c1cnc2ccccc2c1)[C@H]1CCC[C@H]2CCCCC[C@@H]21	5.8